**Calculated electron affinities of radicals (gas phase, 298.15 K, from a machine-learned potential, ±0.5 kcal/mol)**

radical	anion	electron affinity (kcal/mol)
CP(C[NH])c1c[nH]cn1	CP(C[NH-])c1c[nH]cn1	25.5
C=CCC(O)[C](O)C=O	C=CCC(O)[C-](O)C=O	42.3
C=CC(=O)C[CH]C#N	C=CC(=O)C[CH-]C#N	43.7
CC(=O)O[C](N)C(=O)NC[N+](=O)[O-]	CC(=O)O[C-](N)C(=O)NC[N+](=O)[O-]	44.8
CC#CC([O])COC	CC#CC([O-])COC	52.5
[CH2]S(=O)(=O)c1cc2cccc(N(C)C)c2[nH]1	[CH2-]S(=O)(=O)c1cc2cccc(N(C)C)c2[nH]1	58.3
C=CC(=O)[CH]CC#N	C=CC(=O)[CH-]CC#N	59.1
[CH2]C(=O)OC(N)C(=O)NC[N+](=O)[O-]	[CH2-]C(=O)OC(N)C(=O)NC[N+](=O)[O-]	63.3
C=CCC([O])C(O)C=O	C=CCC([O-])C(O)C=O	67.0
CP(CN)C1=C[N]C=N1	CP(CN)c1c[n-]cn1	67.4
CN(C)c1cccc2c1[N]C(S(C)(=O)=O)=C2	CN(C)c1cccc2cc(S(C)(=O)=O)[n-]c12	67.5
C=CCC(O)C([O])C=O	C=CCC(O)C([O-])C=O	70.5
CC(=O)OC(N)C(=O)[N]C[N+](=O)[O-]	CC(=O)OC(N)C(=O)[N-]C[N+](=O)[O-]	87.5